**Conformers (calculated, gas phase, atoms numbered as in the SMILES, hydrogens last, from a machine-learned potential, ±0.1 kcal/mol)**

O=C(/C=C/c1ccc(Cl)cc1)OCO

conformer: shape | ΔE (kcal/mol)
- 1: O1-C2-C3-C4 0°; C3-C4-C5-C6 4°; O1-C2-O12-C13 -2°; C2-O12-C13-O14 68°; O12-C13-O14-H23 -73°; hydrogen bond O14-H···O1 2.20 Å | 0.00
- 2: O1-C2-C3-C4 179°; C3-C4-C5-C6 -2°; O1-C2-O12-C13 2°; C2-O12-C13-O14 -68°; O12-C13-O14-H23 73°; hydrogen bond O14-H···O1 2.20 Å | 0.52
- 3: O1-C2-C3-C4 0°; C3-C4-C5-C6 0°; O1-C2-O12-C13 0°; C2-O12-C13-O14 176°; O12-C13-O14-H23 70° | 3.71
- 4: O1-C2-C3-C4 -176°; C3-C4-C5-C6 -179°; O1-C2-O12-C13 0°; C2-O12-C13-O14 -179°; O12-C13-O14-H23 71° | 4.26

O=C(/C=C/c1ccc(Cl)cc1)OC[N+](=O)[O-]

- 1: O1-C2-C3-C4 0°; C3-C4-C5-C6 177°; O1-C2-O12-C13 -5°; C2-O12-C13-N14 -79°; O12-C13-N14-O15 1° | 0.00
- 2: O1-C2-C3-C4 -176°; C3-C4-C5-C6 4°; O1-C2-O12-C13 6°; C2-O12-C13-N14 80°; O12-C13-N14-O15 -5° | 0.58

O=C(/C=C/c1ccc(F)cc1)OCC(F)F

- 1: O1-C2-C3-C4 0°; C3-C4-C5-C6 2°; O1-C2-O12-C13 -2°; C2-O12-C13-C14 79°; O12-C13-C14-F15 62° | 0.00
- 2: O1-C2-C3-C4 -1°; C3-C4-C5-C6 0°; O1-C2-O12-C13 -1°; C2-O12-C13-C14 178°; O12-C13-C14-F15 66° | 0.53
- 3: O1-C2-C3-C4 -177°; C3-C4-C5-C6 -177°; O1-C2-O12-C13 -1°; C2-O12-C13-C14 80°; O12-C13-C14-F15 62° | 0.60
- 4: O1-C2-C3-C4 -1°; C3-C4-C5-C6 176°; O1-C2-O12-C13 0°; C2-O12-C13-C14 -179°; O12-C13-C14-F15 -60° | 1.44
- 5: O1-C2-C3-C4 179°; C3-C4-C5-C6 -3°; O1-C2-O12-C13 0°; C2-O12-C13-C14 -180°; O12-C13-C14-F15 -60° | 1.80